# Calculated electron affinities of radicals (gas phase, 298.15 K, machine-learned potential, ±2 kJ/mol)

radical,anion,electron affinity (kJ/mol)
N[CH]C(=O)C1CCC1,N[CH-]C(=O)C1CCC1,114
[NH]CC(=O)C1CCC1,[NH-]CC(=O)C1CCC1,124
NCC(=O)[C]1CCC1,NCC(=O)[C-]1CCC1,161
[S]C12CCCOC1CC2,[S-]C12CCCOC1CC2,219
C#CC1=Cc2cccc([N+](=O)[O-])c2[N]1,C#Cc1cc2cccc([N+](=O)[O-])c2[n-]1,326
[C]#Cc1cc2cccc([N+](=O)[O-])c2[nH]1,[C-]#Cc1cc2cccc([N+](=O)[O-])c2[nH]1,345